## Enthalpies of isomers (calculated, gas phase, 298.15 K)

### C4H7NO2 (±0.3 kcal/mol)

| isomer | ΔH relative to the lowest isomer listed (kcal/mol) |
| --- | --- |
| O/N=C/C[C@@H]1CO1 | 69.5 |
| C/C(=N/O)[C@@H]1CO1 | 66.0 |
| C=C/C(CO)=N\O | 55.1 |
| CC(=O)OCC=N | 8.0 |
| CC(=O)CC(=N)O | 0.0 |

### C9H19NOSi2 (±0.6 kcal/mol)

| isomer | ΔH relative to the lowest isomer listed (kcal/mol) |
| --- | --- |
| C[Si](C)(C)c1cc([Si](C)(C)C)on1 | 23.6 |
| C[Si](C)(C)C[Si](C)(C)c1ncco1 | 1.6 |
| C[Si](C)(C)c1cnc([Si](C)(C)C)o1 | 0.0 |

### C9H7N5O2S (±0.7 kcal/mol)

| isomer | ΔH relative to the lowest isomer listed (kcal/mol) |
| --- | --- |
| C#Cn1nnc(S(=O)(=O)Nc2ccccc2)n1 | 107.6 |
| NCOC(=O)c1c[nH]c(C#Cc2ncsn2)n1 | 38.7 |
| CC(=O)Nc1scnc1C(=O)c1ncncn1 | 3.2 |
| NC(=O)c1cnc(C(=O)c2c[nH]c(S)n2)cn1 | 0.0 |

### C13H24N2O2 (±0.3 kcal/mol)

| isomer | ΔH relative to the lowest isomer listed (kcal/mol) |
| --- | --- |
| CC(=O)N[C@@H](O[C@@H]1CCNC1)C1CCCCC1 | 0.2 |
| CC(=O)N[C@@H](O[C@H]1CCNC1)C1CCCCC1 | 0.0 |

### C13H13NO (±0.2 kcal/mol)

| isomer | ΔH relative to the lowest isomer listed (kcal/mol) |
| --- | --- |
| c1ccc(C[C@@H]2N[C@@H]2c2ccco2)cc1 | 1.0 |
| c1ccc(C[C@@H]2N[C@H]2c2ccco2)cc1 | 0.0 |

### C15H16N6O3 (±0.3 kcal/mol)

| isomer | ΔH relative to the lowest isomer listed (kcal/mol) |
| --- | --- |
| O=C(N[C@@]12CCCC[C@H]1Cc1ncnnc12)c1c[nH]c([N+](=O)[O-])c1 | 5.0 |
| O=C(N[C@@]12CCCC[C@@H]1Cc1ncnnc12)c1c[nH]c([N+](=O)[O-])c1 | 0.0 |